Computed geometry and vibrations (gas phase, Å, at the energy minimum):

**O=[N+]([O-])[C@H](S)C1CCC1, C5H9NO2S**

18
O=[N+]([O-])[C@H](S)C1CCC1 C5H9NO2S
C -1.368 -0.360 0.137
O 1.328 -2.205 -1.346
C 0.155 -0.122 0.272
H -2.402 1.236 1.362
H 0.487 1.338 1.966
C -0.154 1.133 1.114
H -1.586 -0.032 2.292
O 0.231 -1.113 -2.870
H 2.939 -0.512 0.085
C -1.562 0.548 1.371
H 0.620 -0.902 0.876
H -1.721 -1.387 0.187
H -0.201 2.021 0.482
C 0.954 0.074 -0.992
S 2.673 0.514 -0.732
N 0.840 -1.190 -1.815
H 0.522 0.850 -1.620
H -1.755 0.108 -0.768

Frequencies (harmonic, cm-1): 43, 70, 123, 132, 190, 248, 263, 350, 365, 455, 629, 696, 721, 764, 792, 848, 913, 919, 942, 962, 975, 990, 1074, 1108, 1188, 1209, 1231, 1262, 1263, 1272, 1287, 1291, 1300, 1378, 1400, 1484, 1492, 1518, 1614, 2704, 3061, 3063, 3077, 3080, 3123, 3129, 3134, 3145
Zero-point energy: 89.0 kcal/mol
Entropy at 298.15 K (vibrations below 60 cm^-1 counted as 60): 404.2 J/(mol K)
Rotational constants (GHz): 1.862, 1.109, 0.801

**NC(=O)c1cccc2ccc(C=O)cc12, C12H9NO2**

24
NC(=O)c1cccc2ccc(C=O)cc12 C12H9NO2
C 1.605 0.935 -1.509
C 1.147 0.121 -2.572
H 1.451 1.437 0.556
C 0.160 -0.793 -2.340
C -0.576 -0.255 1.299
C 2.677 1.925 -1.742
H 1.594 0.242 -3.548
C -0.416 -0.934 -1.048
C -1.441 -1.881 -0.816
H -2.786 -2.737 0.599
H 2.983 2.499 -0.850
C -0.123 0.574 2.461
N -1.122 0.999 3.287
C 0.041 -0.116 0.019
H -0.857 1.625 4.025
H -1.766 -2.508 -1.636
C -1.580 -1.180 1.482
O 3.201 2.116 -2.816
O 1.047 0.824 2.684
C 1.072 0.822 -0.248
H -2.071 1.015 2.965
H -0.204 -1.426 -3.138
H -2.023 -1.297 2.461
C -2.010 -2.006 0.424

Frequencies (harmonic, cm-1): 58, 76, 96, 134, 178, 191, 221, 289, 333, 339, 351, 391, 416, 459, 503, 515, 573, 575, 612, 633, 663, 710, 766, 770, 775, 815, 857, 865, 907, 925, 942, 993, 1001, 1023, 1028, 1084, 1103, 1155, 1172, 1195, 1229, 1260, 1286, 1353, 1377, 1394, 1413, 1422, 1482, 1496, 1549, 1621, 1628, 1639, 1671, 1750, 1752, 2942, 3180, 3182, 3189, 3206, 3207, 3210, 3598, 3736
Zero-point energy: 115.0 kcal/mol
Entropy at 298.15 K (vibrations below 60 cm^-1 counted as 60): 457.1 J/(mol K)
Rotational constants (GHz): 0.952, 0.468, 0.321

**OCC[C@H](O)Cc1cccs1, C8H12O2S**

23
OCC[C@H](O)Cc1cccs1 C8H12O2S
H 3.097 0.267 -1.106
O 1.363 -0.549 -0.563
H -2.250 -4.160 1.153
C -2.112 -3.099 1.037
H 0.605 0.747 0.853
C -1.503 -0.848 0.181
C -2.518 -2.096 1.869
C -2.166 -0.808 1.378
H -1.504 1.193 -0.368
H 2.824 3.043 -1.012
H 0.492 2.642 -0.681
S -1.310 -2.479 -0.344
C 2.553 2.052 -0.651
C 1.090 1.772 -0.964
H -2.401 0.117 1.883
H 0.978 1.625 -2.041
H 1.040 -1.323 -0.092
C -0.921 0.297 -0.587
H 2.700 2.045 0.436
O 3.438 1.149 -1.283
H -0.982 0.115 -1.662
C 0.540 0.567 -0.227
H -3.052 -2.268 2.790

Frequencies (harmonic, cm-1): 33, 55, 75, 86, 185, 213, 262, 286, 333, 392, 417, 459, 490, 532, 547, 582, 619, 704, 714, 760, 831, 852, 869, 877, 918, 929, 969, 1036, 1062, 1086, 1101, 1112, 1128, 1169, 1207, 1236, 1245, 1291, 1302, 1315, 1365, 1390, 1397, 1398, 1443, 1462, 1469, 1477, 1482, 1520, 1578, 2986, 2995, 3036, 3045, 3088, 3093, 3099, 3206, 3225, 3256, 3788, 3796
Zero-point energy: 119.9 kcal/mol
Entropy at 298.15 K (vibrations below 60 cm^-1 counted as 60): 442.2 J/(mol K)
Rotational constants (GHz): 2.572, 0.437, 0.406

**COc1ccc(CC(=O)C=[N+]=[N-])cc1, C10H10N2O2**

24
COc1ccc(CC(=O)C=[N+]=[N-])cc1 C10H10N2O2
C 1.095 0.287 0.355
O 1.088 1.753 -3.822
N -0.030 -0.664 -4.078
C 0.184 1.099 -0.310
H -1.875 1.709 -0.374
C -0.182 -2.098 3.546
H -0.043 2.794 -1.605
N 0.001 -1.090 -5.119
H 0.266 -2.840 2.883
C 0.606 1.925 -1.489
C 0.600 1.218 -2.841
C -0.021 -0.091 -2.895
H 2.131 0.282 0.041
H -0.750 -2.602 4.320
C -1.146 1.082 0.123
C -0.619 -0.533 1.830
C 0.710 -0.528 1.419
H -2.574 0.269 1.515
O -1.107 -1.283 2.852
H 0.606 -1.498 4.005
C -1.548 0.280 1.176
H 1.449 -1.142 1.910
H 1.618 2.308 -1.361
H -0.460 -0.639 -2.082

Frequencies (harmonic, cm-1): 2, 32, 44, 92, 116, 139, 174, 232, 259, 310, 334, 361, 423, 434, 474, 481, 523, 541, 575, 600, 635, 648, 738, 779, 828, 843, 864, 922, 931, 953, 978, 1032, 1082, 1125, 1142, 1171, 1183, 1192, 1198, 1214, 1234, 1290, 1323, 1336, 1350, 1392, 1454, 1462, 1480, 1507, 1517, 1557, 1629, 1665, 1698, 2168, 3023, 3055, 3091, 3105, 3160, 3174, 3174, 3207, 3220, 3270
Zero-point energy: 116.0 kcal/mol
Entropy at 298.15 K (vibrations below 60 cm^-1 counted as 60): 479.6 J/(mol K)
Rotational constants (GHz): 1.482, 0.318, 0.294